# Binding of pairs of molecules (computed, gas phase, best geometry found, against the relaxed molecules far apart, ±0.004 eV)

{"pair": "CBS with CC", "energy_gained_on_contact_ev": 0.078}
{"pair": "CC with C1CCOC1", "energy_gained_on_contact_ev": 0.083}
{"pair": "FC(F)C1=CC1 with CC#N", "energy_gained_on_contact_ev": 0.188}
{"pair": "CCO with Cc1ccccc1", "energy_gained_on_contact_ev": 0.205}
{"pair": "O=C1OC[C@@H]1F with COC", "energy_gained_on_contact_ev": 0.209}
{"pair": "C=C[C@@H](O)Cl with Fc1ccccc1", "energy_gained_on_contact_ev": 0.211}
{"pair": "Fc1ccccc1 with O=c1cccc[nH]1", "energy_gained_on_contact_ev": 0.225}
{"pair": "CC(=S)N(C)C with N", "energy_gained_on_contact_ev": 0.237}
{"pair": "[SiH3]c1cccs1 with C1CCOC1", "energy_gained_on_contact_ev": 0.253}
{"pair": "ClC1C=C1 with CC(N)=O", "energy_gained_on_contact_ev": 0.266}
{"pair": "C=C=CC(C)=O with CNC(C)=O", "energy_gained_on_contact_ev": 0.271}
{"pair": "N#CC[P@@H]CN with CN", "energy_gained_on_contact_ev": 0.299}